# Enthalpies of isomers (calculated, gas phase, 298.15 K, ±0.2 kcal/mol)

## C16H31N

{"isomer": "CN[C@@H]1CCC[C@@H]2CC[C@H](C(C)(C)C)[C@H]2CC1", "relative_enthalpy_kcal_per_mol": 0.0}
{"isomer": "CN[C@@H]1CCC[C@H]2CC[C@@H](C(C)(C)C)[C@@H]2CC1", "relative_enthalpy_kcal_per_mol": 1.8}
{"isomer": "CN[C@@H]1CCC[C@@H]2CC[C@@H](C(C)(C)C)[C@H]2CC1", "relative_enthalpy_kcal_per_mol": 3.7}
{"isomer": "CN[C@@H]1CCC[C@@H]2CC[C@H](C(C)(C)C)[C@@H]2CC1", "relative_enthalpy_kcal_per_mol": 8.7}

## C7H10N2S

{"isomer": "C[C@@H](c1ccn[nH]1)[C@H]1CS1", "relative_enthalpy_kcal_per_mol": 0.0}
{"isomer": "C[C@@H](c1ccn[nH]1)[C@@H]1CS1", "relative_enthalpy_kcal_per_mol": 0.7}